Enthalpies of isomers, computed (isolated molecules, 298.15 K, from a machine-learned potential, ±0.7 kcal/mol)

C13H12BrFS

{"isomer": "Fc1ccc([C@H](Br)CCc2cccs2)cc1", "relative_enthalpy_kcal_per_mol": 0.0}
{"isomer": "Fc1ccc(CC[C@H](Br)c2cccs2)cc1", "relative_enthalpy_kcal_per_mol": 0.4}

C11H22OSSi

{"isomer": "CC(=O)C[Si](C)(C)[C@]1(C)CCCCS1", "relative_enthalpy_kcal_per_mol": 0.0}
{"isomer": "C=C[C@H](C[C@@H](C=C)[Si](C)(C)C)[S@](C)=O", "relative_enthalpy_kcal_per_mol": 48.0}